**Geometry, calculated (isolated molecules, Å, at the energy minimum)**

36
C14H21Cl
C 1.4803 0.7721 1.2670
C -0.2652 -0.7935 1.5094
C -1.3588 -2.5309 -0.0432
Cl -1.6421 2.9539 -1.6280
H -2.3356 -0.8800 0.9140
H 0.3794 3.7228 -3.1490
C -1.5167 -1.5714 1.1368
H -0.5131 -3.2036 0.1300
C 0.7200 1.1994 2.5328
H -2.2474 -3.1631 -0.0829
C -1.2075 -1.8161 -1.3884
H -1.8578 -0.9379 -1.3799
H 0.4886 -1.5231 1.8290
H 1.4891 -1.7486 -0.0660
C -0.4587 0.2062 2.6547
H -1.8321 -2.1326 2.0204
H -1.5863 -2.4587 -2.1848
H 1.3654 1.1829 3.4090
H -1.4121 0.7255 2.5398
C 1.1012 -0.8935 -0.6264
H 1.9797 -0.4118 -1.0604
C -0.5424 1.0269 -0.1855
C 0.2150 -1.3905 -1.7688
H 0.1451 -0.6152 -2.5347
C 0.9507 2.1646 -1.8377
H 2.1423 3.1650 -3.2464
H -0.4883 -0.2974 3.6202
C 1.1645 3.0698 -2.7990
H 2.2712 0.0608 1.5195
H -1.5462 1.0200 0.2207
H 1.9406 1.6110 0.7471
C 0.4380 0.0334 0.4043
H 1.7683 1.5350 -1.5175
C -0.3082 1.9345 -1.1452
H 0.7285 -2.2341 -2.2360
H 0.3504 2.2183 2.4252

Structure: C=C/C(Cl)=C\[C@]12CCCCC[C@@H]1CCC2

23
C10H8N2O3
O 3.1310 3.2534 -2.2632
C 0.7047 0.5868 -0.5943
H -1.1279 -1.7969 3.4645
C -0.7604 -2.3752 -0.3412
C -1.0277 -1.9568 2.4008
C -0.0572 2.6892 -0.7469
C -0.1086 -1.2058 1.6776
H 2.5642 1.0182 -1.5172
O 1.5722 4.7456 -1.9455
H -2.2760 -3.8700 -0.1031
H -0.6352 -2.5184 -1.4043
H -1.2959 1.0647 0.1698
C -1.8093 -2.9153 1.7623
O 0.9532 -0.7257 -0.4289
H -0.6583 3.5780 -0.6901
N 2.0180 3.6086 -1.8677
C -0.3855 1.3858 -0.3019
H -2.5197 -3.4978 2.3305
N 1.6689 1.3297 -1.1831
C -1.6726 -3.1251 0.3950
H 0.5115 -0.4612 2.1559
C 1.2034 2.6154 -1.2818
C 0.0070 -1.4270 0.3132

Structure: O=[N+]([O-])c1ccc(Oc2ccccc2)[nH]1

23
C9H14
C -0.1266 0.1384 0.9160
H -2.2671 -0.1229 1.1731
H 2.0185 0.2053 -0.5983
C 1.1772 0.8278 -2.5077
C 2.0369 -0.2598 -3.1847
H 0.5951 -1.7427 -2.4742
C 1.5072 -1.2538 -2.1299
C -1.3887 0.3229 3.0230
H 2.1852 -2.0045 -1.7296
H 3.0994 -0.0664 -3.0448
H -0.9980 -0.3213 -0.9320
C 1.1592 -0.0432 -1.2243
H -2.5671 -0.4464 4.6404
C -0.0757 -0.0877 -0.4047
H -0.4598 0.5423 3.5401
H 1.8509 -0.4798 -4.2330
H -3.5028 0.0601 3.2297
C -2.6357 0.2961 3.8441
C -1.3455 0.0992 1.7029
H -2.8090 1.2605 4.3233
H 0.1804 0.8689 -2.9483
H 0.7923 0.3695 1.4475
H 1.5737 1.8376 -2.4285

Structure: C/C=C/C=C/C1CCC1

23
C9H14
H -2.8885 -1.4568 0.0097
H -0.1093 -0.6342 -0.9463
H 2.2557 1.5968 2.5748
H -1.5826 -2.5709 -0.4414
H -1.3837 0.7509 -2.5698
H 4.3850 0.2096 2.1977
C -1.0574 0.4463 0.6427
C 2.4565 0.9946 1.6939
H 3.9772 0.0975 0.4827
H -3.4075 -1.3911 -2.4358
C 0.0353 0.8391 1.3191
H -1.7086 -1.7327 -2.8078
C -2.0306 -1.6015 -0.6477
C -1.1059 -0.3562 -0.6056
H -2.0256 0.7435 1.0350
C -2.3820 -1.2419 -2.1066
H -2.7528 0.8070 -1.4417
C 1.4170 0.5522 0.9729
C -1.9225 0.1992 -1.8027
H -0.1084 1.4301 2.2173
H 1.6146 -0.0483 0.0925
H 4.4358 1.6469 1.1958
C 3.8883 0.7198 1.3714

Structure: C/C=C/C=C\C1CCC1

23
C9H14
H 2.5579 0.0768 -2.0161
H 0.1063 0.3777 -1.7139
C -2.6059 -2.8262 1.3114
C -0.8202 -1.1409 1.9567
H -3.6542 -2.5875 1.4983
H -0.2559 -0.6934 2.7676
H 2.8557 1.0293 -0.5481
H 0.9569 2.9139 -0.2354
H 1.5976 2.1144 -3.1259
C -1.7210 -2.0878 2.2646
H -1.0608 -1.0527 -0.2145
C 2.1972 0.9034 -1.4080
H 2.6757 3.0246 -2.0532
H -2.4976 -3.9029 1.4449
C 0.3891 0.3207 0.3903
C 0.7151 0.8653 -0.9499
C -0.5201 -0.6370 0.6278
H -2.3894 -2.5930 0.2726
H 0.9368 0.7452 1.2291
C 0.6870 2.4023 -1.1598
C 1.9077 2.2561 -2.0917
H -1.8324 -2.3492 3.3104
H -0.2255 2.8411 -1.5573

Structure: C/C=C\C=C\C1CCC1